Calculated proton affinities (gas phase, 298.15 K, machine-learned potential, ±3 kJ/mol)

CN(C)CNC(=O)c1cccc(C#N)c1

| ion formed | atom | proton affinity (kJ/mol) |
| --- | --- | --- |
| C[NH+](C)CNC(=O)c1cccc(C#N)c1 | N | 959.7 |
| CN(C)CNC(=O)c1cccc(C#[NH+])c1 | N | 812.4 |

CN(C)CNC(=O)c1cccc(C(=O)O)c1

| ion formed | atom | proton affinity (kJ/mol) |
| --- | --- | --- |
| C[NH+](C)CNC(=O)c1cccc(C(=O)O)c1 | N | 980.4 |
| CN(C)CNC(=O)c1cccc(C(O)=[OH+])c1 | O | 830.8 |